Tautomers (calculated, isolated molecules, 298.15 K, ±1.9 kJ/mol):

tautomer A	tautomer B	ΔH (A to B) (kJ/mol)	ΔG (A to B) (kJ/mol)
CN(C)N1CC(O)CC1=O	CN(C)N1CC(O)C=C1O	84.2	86.8